Tautomeric equilibria, computed (isolated molecules, 298.15 K, from a machine-learned potential, ±2 kJ/mol):

{"tautomer_a": "CC(=O)Nc1cc(C2CC2)ccc1CO", "tautomer_b": "C=C(O)Nc1cc(C2CC2)ccc1CO", "delta_h_a_to_b_kj_per_mol": 103, "delta_g_a_to_b_kj_per_mol": 105, "b_at_equilibrium": "<1"}
{"tautomer_a": "CC(=O)Nc1cc(C2CC2)ccc1CO", "tautomer_b": "CC(O)=Nc1cc(C2CC2)ccc1CO", "delta_h_a_to_b_kj_per_mol": 51, "delta_g_a_to_b_kj_per_mol": 53, "b_at_equilibrium": "<1"}
{"tautomer_a": "O=C(CO)Cc1ccc(F)cc1", "tautomer_b": "OCC(O)=Cc1ccc(F)cc1", "delta_h_a_to_b_kj_per_mol": 34, "delta_g_a_to_b_kj_per_mol": 35, "b_at_equilibrium": "<1"}
{"tautomer_a": "O=C(CO)Cc1ccc(F)cc1", "tautomer_b": "OC=C(O)Cc1ccc(F)cc1", "delta_h_a_to_b_kj_per_mol": 37, "delta_g_a_to_b_kj_per_mol": 37, "b_at_equilibrium": "<1"}
{"tautomer_a": "O=C(CO)Cc1ccc(F)cc1", "tautomer_b": "O=CC(O)Cc1ccc(F)cc1", "delta_h_a_to_b_kj_per_mol": 14, "delta_g_a_to_b_kj_per_mol": 16, "b_at_equilibrium": "<1"}
{"tautomer_a": "CC(=O)OCCCCC1CC1", "tautomer_b": "C=C(O)OCCCCC1CC1", "delta_h_a_to_b_kj_per_mol": 107, "delta_g_a_to_b_kj_per_mol": 110, "b_at_equilibrium": "<1"}
{"tautomer_a": "CCc1ccc(N)o1", "tautomer_b": "CCC1=CCC(=N)O1", "delta_h_a_to_b_kj_per_mol": 7, "delta_g_a_to_b_kj_per_mol": 9, "b_at_equilibrium": 3}
{"tautomer_a": "COC(=O)c1cc(OC(C)=O)ccc1S", "tautomer_b": "C=C(O)Oc1ccc(S)c(C(=O)OC)c1", "delta_h_a_to_b_kj_per_mol": 107, "delta_g_a_to_b_kj_per_mol": 110, "b_at_equilibrium": "<1"}
{"tautomer_a": "COC(=O)c1cc(OC(C)=O)ccc1S", "tautomer_b": "C=C(O)OC1=CCC(=S)C(C(=O)OC)=C1", "delta_h_a_to_b_kj_per_mol": 228, "delta_g_a_to_b_kj_per_mol": 228, "b_at_equilibrium": "<1"}
{"tautomer_a": "COC(=O)c1cc(OC(C)=O)ccc1S", "tautomer_b": "COC(=O)C1=CC(OC(C)=O)=CCC1=S", "delta_h_a_to_b_kj_per_mol": 121, "delta_g_a_to_b_kj_per_mol": 118, "b_at_equilibrium": "<1"}
{"tautomer_a": "CC1CCC([N+](=O)[O-])CC1", "tautomer_b": "CC1CCC(=[N+]([O-])O)CC1", "delta_h_a_to_b_kj_per_mol": 51, "delta_g_a_to_b_kj_per_mol": 51, "b_at_equilibrium": "<1"}